Calculated tautomers (isolated molecules, 298.15 K, ±2 kJ/mol)

tautomer A: tautomer B | ΔH (A to B) (kJ/mol) | ΔG (A to B) (kJ/mol) | B at equilibrium (%)
N#CC=C(O)OCBr: N#CCC(=O)OCBr | -66.4 | -67.7 | >99
OCN=C(O)NCBr: O=C(NCO)NCBr | -60.6 | -62.3 | >99
OCNC(O)=NCBr: O=C(NCO)NCBr | -54.4 | -56.9 | >99
O=c1cccc(CO)[nH]1: OCc1cccc(O)n1 | -6.5 | -6.0 | 92
CC(O)C(=S)NC(=O)c1ccccc1: CC(=O)C(S)NC(=O)c1ccccc1 | -17.4 | -22.5 | >99
CC(=O)C(S)N=C(O)c1ccccc1: CC(=O)C(S)NC(=O)c1ccccc1 | -51.8 | -54.8 | >99
C=C(O)C(S)N=C(O)c1ccccc1: CC(=O)C(S)NC(=O)c1ccccc1 | -93.9 | -98.0 | >99
CC(O)C(S)=NC(=O)c1ccccc1: CC(=O)C(S)NC(=O)c1ccccc1 | -44.3 | -47.6 | >99
C=C(O)ON1CCC(S(C)(=O)=O)CC1: CC(=O)ON1CCC(S(C)(=O)=O)CC1 | -95.4 | -98.7 | >99
O=[N+]([O-])C(CF)=C(O)NCCl: O=C(NCCl)C(CF)[N+](=O)[O-] | -31.3 | -33.8 | >99
O=C(NCCl)C(CF)=[N+]([O-])O: O=C(NCCl)C(CF)[N+](=O)[O-] | -24.0 | -27.4 | >99
[O-][N+](O)=C(CF)C(O)=NCCl: O=C(NCCl)C(CF)[N+](=O)[O-] | -87.0 | -88.3 | >99
O=[N+]([O-])C(CF)C(O)=NCCl: O=C(NCCl)C(CF)[N+](=O)[O-] | -60.9 | -62.8 | >99
NCC1=CC=CCC1=O: NCc1ccccc1O | -88.6 | -82.6 | >99
C=C(O)Nc1ccc2cccc(C(C)C)c2c1: CC(=O)Nc1ccc2cccc(C(C)C)c2c1 | -102.7 | -105.6 | >99
CC(O)=Nc1ccc2cccc(C(C)C)c2c1: CC(=O)Nc1ccc2cccc(C(C)C)c2c1 | -44.4 | -46.8 | >99
CC=C1C=C(Cc2ccccc2)N=N1: C=Cc1cc(Cc2ccccc2)n[nH]1 | -77.1 | -76.7 | >99
C=Cc1cc(Cc2ccccc2)[nH]n1: C=Cc1cc(Cc2ccccc2)n[nH]1 | 2.3 | 1.3 | 38
O=CN1CCC(=[N+]([O-])O)C1: O=CN1CCC([N+](=O)[O-])C1 | -46.2 | -44.4 | >99
C=CC(F)OC(O)=CC(F)F: C=CC(F)OC(=O)CC(F)F | -96.7 | -96.3 | >99